# Computed isomers of C9H13NO4 (isolated molecules, 298.15 K, ±0.2 kcal/mol)

isomer: relative enthalpy (kcal/mol)
CC(=O)C/C=N\OC(=O)CCC(C)=O: 0.0
CC(=O)C/C=N/OC(=O)CCC(C)=O: 0.9